**Electron affinities of radicals, calculated (isolated molecules, 298.15 K, machine-learned potential, ±2 kJ/mol)**

| radical | anion | electron affinity (kJ/mol) |
| --- | --- | --- |
| CC(=O)[CH]C(C)(C)N(C)C | CC(=O)[CH-]C(C)(C)N(C)C | 182 |
| [CH2]C(=O)CC(C)(C)N(C)C | [CH2-]C(=O)CC(C)(C)N(C)C | 188 |
| CC(C)c1cccc(NC(=O)[CH]S)c1 | CC(C)c1cccc(NC(=O)[CH-]S)c1 | 199 |
| [CH2]C(=O)c1coc(-c2ccccc2)n1 | [CH2-]C(=O)c1coc(-c2ccccc2)n1 | 204 |
| CC(C)c1cccc(NC(=O)C[S])c1 | CC(C)c1cccc(NC(=O)C[S-])c1 | 277 |
| CC(C)c1cccc([N]C(=O)CS)c1 | CC(C)c1cccc([N-]C(=O)CS)c1 | 290 |
| CC(C)(C)c1cccnc1C([NH])=O | CC(C)(C)c1cccnc1C([NH-])=O | 294 |